**Calculated vibrations (gas phase, harmonic)**

N#Cc1ccc([C@@H]2O[C@@H]2Oc2ccccc2)cc1, C15H11NO2

Frequencies (harmonic, cm-1): 27, 34, 40, 76, 92, 134, 142, 209, 231, 261, 352, 356, 391, 408, 419, 492, 509, 525, 553, 558, 603, 630, 632, 652, 703, 718, 748, 767, 815, 837, 840, 848, 856, 883, 910, 924, 976, 982, 996, 1001, 1018, 1040, 1046, 1070, 1102, 1128, 1135, 1171, 1181, 1195, 1197, 1220, 1234, 1260, 1296, 1321, 1327, 1340, 1360, 1388, 1433, 1478, 1494, 1534, 1552, 1615, 1641, 1652, 1663, 2281, 3134, 3144, 3183, 3187, 3195, 3206, 3206, 3211, 3212, 3216, 3224
Zero-point energy: 584 kJ/mol
Entropy at 298.15 K (vibrations below 60 cm^-1 counted as 60): 508.6 J/(mol K)
Rotational constants (GHz): 0.935, 0.198, 0.174

N#Cc1ccc([C@@H]2O[C@@H]2S)cc1, C9H7NOS

Frequencies (harmonic, cm-1): 43, 58, 121, 132, 194, 223, 258, 343, 366, 406, 409, 506, 528, 554, 577, 649, 660, 719, 758, 810, 851, 868, 872, 933, 972, 987, 1003, 1040, 1082, 1125, 1136, 1196, 1216, 1228, 1272, 1320, 1336, 1361, 1421, 1453, 1550, 1612, 1662, 2281, 2697, 3123, 3149, 3185, 3202, 3212, 3215
Zero-point energy: 358 kJ/mol
Entropy at 298.15 K (vibrations below 60 cm^-1 counted as 60): 429.9 J/(mol K)
Rotational constants (GHz): 2.030, 0.412, 0.393

N#Cc1ccc([C@@H]2O[C@@H]2[N+](=O)[O-])cc1, C9H6N2O3

Frequencies (harmonic, cm-1): 39, 41, 72, 116, 131, 190, 226, 296, 331, 381, 409, 481, 503, 523, 554, 567, 649, 686, 690, 731, 787, 823, 850, 862, 890, 928, 978, 994, 999, 1041, 1119, 1129, 1140, 1197, 1216, 1225, 1270, 1319, 1337, 1360, 1403, 1431, 1466, 1552, 1614, 1629, 1664, 2282, 3142, 3184, 3204, 3210, 3214, 3229
Zero-point energy: 367 kJ/mol
Entropy at 298.15 K (vibrations below 60 cm^-1 counted as 60): 449.2 J/(mol K)
Rotational constants (GHz): 1.610, 0.380, 0.364

N#Cc1ccc([C@@H]2O[C@H]2[N+](=O)[O-])cc1, C9H6N2O3

Frequencies (harmonic, cm-1): 37, 49, 65, 100, 140, 166, 212, 270, 328, 372, 407, 465, 502, 521, 553, 564, 649, 682, 728, 760, 763, 839, 854, 860, 896, 952, 974, 984, 996, 1040, 1122, 1130, 1149, 1197, 1219, 1229, 1259, 1304, 1324, 1345, 1396, 1430, 1470, 1552, 1615, 1631, 1664, 2283, 3159, 3188, 3199, 3206, 3214, 3215
Zero-point energy: 366 kJ/mol
Entropy at 298.15 K (vibrations below 60 cm^-1 counted as 60): 453.7 J/(mol K)
Rotational constants (GHz): 2.579, 0.275, 0.270

N#Cc1ccc([C@@H]2O[C@@H]2c2ccc(F)cc2)cc1, C15H10FNO

Frequencies (harmonic, cm-1): 14, 24, 55, 74, 110, 132, 163, 216, 228, 307, 359, 369, 401, 408, 421, 440, 489, 510, 541, 555, 560, 600, 642, 651, 695, 714, 738, 782, 823, 834, 842, 849, 861, 894, 908, 930, 962, 977, 984, 995, 1034, 1040, 1073, 1110, 1126, 1133, 1174, 1195, 1209, 1220, 1235, 1266, 1277, 1318, 1320, 1327, 1338, 1391, 1428, 1441, 1464, 1550, 1557, 1612, 1643, 1662, 1663, 2281, 3119, 3132, 3179, 3180, 3201, 3204, 3210, 3217, 3218, 3221
Zero-point energy: 550 kJ/mol
Entropy at 298.15 K (vibrations below 60 cm^-1 counted as 60): 505.3 J/(mol K)
Rotational constants (GHz): 0.569, 0.288, 0.222

NC(=O)[C@@H]1O[C@@H]1C(F)F, C4H5F2NO2

Frequencies (harmonic, cm-1): 51, 70, 128, 184, 280, 360, 386, 401, 475, 514, 562, 592, 642, 753, 837, 900, 972, 1057, 1096, 1119, 1135, 1138, 1190, 1266, 1331, 1372, 1391, 1425, 1522, 1612, 1785, 3135, 3160, 3180, 3592, 3730
Zero-point energy: 259 kJ/mol
Entropy at 298.15 K (vibrations below 60 cm^-1 counted as 60): 385.5 J/(mol K)
Rotational constants (GHz): 2.672, 1.111, 1.000